**Computed reaction enthalpies from bond strengths (gas phase, 298.15 K, bond dissociation enthalpies in kJ/mol, from a machine-learned potential, ±3 kJ/mol)**

CSc1cc(CO)nc(C(C)(C)C)c1 + Cl -> CCl + CSc1cc(CO)nc(C(C)C)c1
Broken: C-C in CSc1cc(CO)nc(C(C)(C)C)c1 321, Cl-H in Cl 431
Formed: C-Cl in CCl 350, C-H in CSc1cc(CO)nc(C(C)C)c1 364
ΔH = 752 - 714 = 38 kJ/mol